Geometry, computed (isolated molecules, Å, at the energy minimum)

CC[C@@H]1CCC(=O)[C@H](Cl)C1, C8H13ClO

23
CC[C@@H]1CCC(=O)[C@H](Cl)C1
C -0.7152 0.9254 2.6583
C -1.1175 1.0103 1.1923
C -0.0650 0.4806 0.2217
C -0.4705 0.7606 -1.2221
C 0.5721 0.2475 -2.2182
C 0.8362 -1.2242 -1.9957
O 0.7068 -2.0587 -2.8554
C 1.2375 -1.5390 -0.5601
Cl 1.5171 -3.2713 -0.3189
C 0.1792 -1.0166 0.4094
H 0.2339 1.4345 2.8301
H -1.4647 1.3960 3.2924
H -0.6069 -0.1057 2.9907
H -1.3234 2.0523 0.9364
H -2.0510 0.4632 1.0308
H 0.8770 1.0082 0.4201
H -0.6205 1.8311 -1.3679
H -1.4301 0.2743 -1.4220
H 0.2568 0.3826 -3.2502
H 1.5094 0.7913 -2.0685
H 2.1870 -1.0381 -0.3637
H 0.5043 -1.2406 1.4239
H -0.7523 -1.5638 0.2367

Rotational constants (GHz): 1.656, 0.763, 0.551

CN(/C=C/OC(F)(F)F)CCN, C6H11F3N2O

23
CN(/C=C/OC(F)(F)F)CCN
C 1.3888 0.0331 -1.3760
N 1.0477 0.0070 0.0265
C -0.1580 -0.5540 0.3661
C -1.0190 -1.1481 -0.4710
O -2.1949 -1.6894 0.0744
C -2.2612 -3.0306 0.0512
F -1.3188 -3.6058 0.8003
F -2.1307 -3.5273 -1.1835
F -3.4424 -3.3905 0.5216
C 1.5392 1.1080 0.8369
C 0.9732 2.4756 0.4520
N -0.4685 2.6227 0.5758
H 0.7037 0.6524 -1.9686
H 2.3976 0.4230 -1.4901
H 1.3605 -0.9806 -1.7745
H -0.4035 -0.5274 1.4199
H -0.9269 -1.2323 -1.5409
H 2.6287 1.1293 0.7529
H 1.2936 0.8878 1.8775
H 1.2484 2.7013 -0.5797
H 1.4538 3.2346 1.0715
H -0.7613 2.4862 1.5344
H -0.9499 1.9251 0.0234

Rotational constants (GHz): 1.994, 0.383, 0.360

Cc1coc(C2CC2)n1, C7H9NO

18
Cc1coc(C2CC2)n1
C 2.8428 0.7961 0.9289
C 1.3759 0.8881 0.7169
C 0.5075 1.8525 1.0857
O -0.7486 1.4878 0.6666
C -0.5597 0.2973 0.0553
C -1.7357 -0.3652 -0.5098
C -1.7922 -1.8731 -0.4606
C -1.5514 -1.1850 -1.7633
N 0.6672 -0.1119 0.0504
H 3.2091 1.6641 1.4725
H 3.0894 -0.1004 1.4955
H 3.3631 0.7379 -0.0259
H 0.5945 2.7865 1.6063
H -2.6575 0.1818 -0.3907
H -0.9490 -2.3587 0.0054
H -2.7572 -2.3224 -0.2857
H -2.3498 -1.1603 -2.4883
H -0.5484 -1.2153 -2.1592

Rotational constants (GHz): 4.016, 1.084, 0.920

C=C[C@@H](S/C=C\CF)c1ccc(Cl)cc1, C12H12ClFS

27
C=C[C@@H](S/C=C\CF)c1ccc(Cl)cc1
C 2.7586 1.3170 0.5258
C 1.8759 0.3283 0.6646
C 0.4506 0.4315 0.2251
S 0.1046 -0.7338 -1.1527
C 1.2002 -0.1094 -2.3659
C 0.9655 -0.1712 -3.6808
C -0.2741 -0.7103 -4.3007
F -0.6400 0.0998 -5.3706
C -0.5247 0.1023 1.3266
C -1.4262 1.0655 1.7715
C -2.3258 0.7850 2.7934
C -2.3196 -0.4771 3.3691
Cl -3.4395 -0.8414 4.6371
C -1.4321 -1.4559 2.9410
C -0.5379 -1.1601 1.9210
H 3.7802 1.2080 0.8588
H 2.4744 2.2635 0.0843
H 2.1739 -0.6155 1.1062
H 0.2503 1.4376 -0.1429
H 2.1365 0.2844 -1.9902
H 1.7303 0.1746 -4.3647
H -1.0982 -0.7266 -3.5872
H -0.1247 -1.7147 -4.6987
H -1.4292 2.0464 1.3151
H -3.0258 1.5312 3.1381
H -1.4484 -2.4336 3.3991
H 0.1452 -1.9256 1.5775

Rotational constants (GHz): 0.883, 0.184, 0.165